Proton affinities, computed (isolated molecules, 298.15 K, ±0.5 kcal/mol):

C1CC2SCCC2S1

ion formed,atom,proton affinity (kcal/mol)
C1CC2[SH+]CCC2S1,S,202.1

CSSCCCl

ion formed,atom,proton affinity (kcal/mol)
C[SH+]SCCCl,S,193.8
CS[SH+]CCCl,S,190.9

CC(O)=CCl

ion formed,atom,proton affinity (kcal/mol)
CC([OH2+])=CCl,O,173.7

C=COC(C=C)B(O)O

ion formed,atom,proton affinity (kcal/mol)
C=C[OH+]C(C=C)B(O)O,O,195.0
C=COC(C=C)B(O)[OH2+],O,185.1

NCCOCC1CC1

ion formed,atom,proton affinity (kcal/mol)
[NH3+]CCOCC1CC1,N,224.7

C=C(C)C(C)(N)C#N

ion formed,atom,proton affinity (kcal/mol)
C=C(C)C(C)([NH3+])C#N,N,206.6
C=C(C)C(C)(N)C#[NH+],N,193.0

N#CC(N)CB(O)O

ion formed,atom,proton affinity (kcal/mol)
N#CC([NH3+])CB(O)O,N,212.3
[NH+]#CC(N)CB(O)O,N,195.9